Computed vibrations (gas phase, harmonic)

CC(=O)NC[C@H](N)Cc1ccccc1, C11H16N2O

Harmonic vibrations (cm^-1): 28, 44, 49, 74, 81, 102, 128, 211, 257, 285, 297, 336, 348, 393, 412, 430, 509, 534, 597, 619, 629, 636, 658, 714, 759, 832, 853, 863, 872, 898, 937, 970, 991, 1006, 1008, 1015, 1020, 1042, 1051, 1060, 1098, 1127, 1133, 1172, 1195, 1204, 1226, 1235, 1280, 1293, 1325, 1334, 1368, 1388, 1391, 1408, 1424, 1480, 1488, 1491, 1495, 1508, 1535, 1558, 1632, 1654, 1655, 1738, 2991, 3027, 3033, 3057, 3088, 3130, 3141, 3147, 3162, 3179, 3186, 3196, 3207, 3495, 3582, 3631
Zero-point energy: 680 kJ/mol
Entropy at 298.15 K (vibrations below 60 cm^-1 counted as 60): 499.3 J/(mol K)
Rotational constants (GHz): 1.051, 0.444, 0.340

COC(=O)[C@]12CCC[C@@H]1[C@](C(C)=O)(C(=O)OC)CC2, C14H20O5

Harmonic vibrations (cm^-1): 31, 45, 57, 76, 91, 100, 118, 131, 136, 147, 167, 172, 196, 203, 222, 250, 269, 280, 300, 337, 357, 373, 408, 434, 470, 526, 533, 578, 611, 633, 664, 698, 747, 773, 795, 812, 827, 854, 882, 903, 923, 945, 974, 982, 1000, 1017, 1028, 1034, 1044, 1064, 1089, 1112, 1151, 1174, 1180, 1186, 1187, 1197, 1209, 1219, 1227, 1235, 1246, 1255, 1272, 1284, 1294, 1313, 1323, 1333, 1340, 1347, 1382, 1393, 1422, 1475, 1475, 1477, 1486, 1487, 1489, 1495, 1496, 1499, 1507, 1508, 1508, 1515, 1764, 1766, 1788, 3023, 3046, 3047, 3058, 3064, 3065, 3066, 3070, 3086, 3100, 3118, 3122, 3124, 3144, 3148, 3150, 3154, 3164, 3178, 3182
Zero-point energy: 864 kJ/mol
Entropy at 298.15 K (vibrations below 60 cm^-1 counted as 60): 592.7 J/(mol K)
Rotational constants (GHz): 0.520, 0.381, 0.328

C/C=C/[C@H]1C[C@H]1N, C6H11N

Harmonic vibrations (cm^-1): 79, 142, 165, 203, 249, 309, 356, 437, 466, 553, 776, 805, 842, 857, 887, 939, 994, 1001, 1029, 1056, 1067, 1112, 1136, 1170, 1207, 1248, 1271, 1290, 1328, 1406, 1417, 1429, 1490, 1494, 1505, 1661, 1724, 3029, 3088, 3105, 3114, 3136, 3146, 3160, 3168, 3242, 3508, 3593
Zero-point energy: 421 kJ/mol
Entropy at 298.15 K (vibrations below 60 cm^-1 counted as 60): 364.6 J/(mol K)
Rotational constants (GHz): 5.878, 1.331, 1.187